## Isomers (calculated, gas phase, 298.15 K)

### C17H32FNO3SSi (±0.04 eV)

| isomer | enthalpy above the lowest of these (eV) |
| --- | --- |
| CN([C@@H]1CCCCOS1)[C@@]12OC[C@H](F)[C@@H]1OCCC[C@H]2[Si](C)(C)C | 2.520 |
| CC(=O)[C@@]1(NS(=O)(=O)[C@@H]2CCCC[C@@H]2[Si](C)(C)C)CCCC[C@@H]1F | 0.000 |

### C12H15NO2S (±0.011 eV)

| isomer | enthalpy above the lowest of these (eV) |
| --- | --- |
| CC(C)(C)[C@@H]1C(=O)NC(=O)[C@@H]1c1cccs1 | 0.185 |
| CC(C)(C)[C@@H]1C(=O)NC(=O)[C@H]1c1cccs1 | 0.000 |

### C6H11N3O2 (±0.009 eV)

| isomer | enthalpy above the lowest of these (eV) |
| --- | --- |
| CC(=O)N[C@@]1(C=O)C[N@]1CN | 0.069 |
| CC(=O)N[C@@]1(C=O)C[N@@]1CN | 0.000 |

### C12H13NO3 (±0.011 eV)

| isomer | enthalpy above the lowest of these (eV) |
| --- | --- |
| O=[N+]([O-])c1ccc(/C=C\C=C/CCO)cc1 | 0.148 |
| O=[N+]([O-])c1ccc(/C=C\C=C\CCO)cc1 | 0.110 |
| O=[N+]([O-])c1ccc(/C=C/C=C\CCO)cc1 | 0.028 |
| O=[N+]([O-])c1ccc(/C=C/C=C/CCO)cc1 | 0.000 |

### C13H16N2O3 (±0.012 eV)

| isomer | enthalpy above the lowest of these (eV) |
| --- | --- |
| CC(=O)N[C@@H]1OC[C@@H](/C=N\c2ccccc2C)O1 | 0.136 |
| CC(=O)N[C@@H]1OC[C@H](/C=N\c2ccccc2C)O1 | 0.097 |
| CC(=O)N[C@@H]1OC[C@@H](/C=N/c2ccccc2C)O1 | 0.027 |
| CC(=O)N[C@@H]1OC[C@H](/C=N/c2ccccc2C)O1 | 0.000 |

### C7H14O3S (±0.009 eV)

| isomer | enthalpy above the lowest of these (eV) |
| --- | --- |
| CC(C)C/C=C/OS(C)(=O)=O | 0.017 |
| CC(C)C/C=C\OS(C)(=O)=O | 0.000 |

### C18H31N3O (±0.04 eV)

| isomer | enthalpy above the lowest of these (eV) |
| --- | --- |
| C#CCN(C)/C(=C/CCO)[C@@]1(NC2CCCCC2)CCCN1 | 3.144 |
| CC[C@@H](O)[C@@H](c1nc[nH]n1)[C@H](C)[C@]12CCCC[C@H]1CCCC2 | 0.000 |

### C10H12N2O2 (±0.03 eV)

| isomer | enthalpy above the lowest of these (eV) |
| --- | --- |
| CC(=O)Oc1nccc(C2CCC2)n1 | 1.041 |
| O=C(O)Cc1ccnc(C2CCC2)n1 | 0.743 |
| CC(=O)Cc1ccnc(CC(C)=O)n1 | 0.578 |
| CC(=O)Cc1ncccc1NC(C)=O | 0.000 |